## Bird cut from copper, Cu36, calculated

Root-mean-square spreads of the atoms along three axes (Å): as cut 3.5 × 3.4 × 1.4, relaxed 2.4 × 2.3 × 1.5

Energy released: 18.1 eV, error not measured


## Stick-man cut from table salt, Na20Cl20, heated, 1.5 ps at each temperature

temperature (K): 300, 700, 1100, 1600, 2200
bonds left from before heating: 100%, 93%, 73%, 61%, 34%
pieces: 1, 1, 1, 1, 3
outcome: bends but holds, bends but holds, rearranges, loses its order, loses its order and sheds a piece

Pieces at the end of 2200 K: Na19Cl19, Cl and Na